Conformers (computed, gas phase, atoms numbered as in the SMILES, hydrogens last, ±0.1 kcal/mol)

**C#CC/C(=N/COC(C)=O)OC**

conformer: shape | ΔE (kcal/mol)
- 1: C2-C3-C4-N5 112°; C4-N5-C6-O7 -171°; N5-C6-O7-C8 79°; C6-O7-C8-C9 -176°; C3-C4-O11-C12 -16° | 0.00
- 2: C2-C3-C4-N5 -118°; C4-N5-C6-O7 144°; N5-C6-O7-C8 -76°; C6-O7-C8-C9 176°; C3-C4-O11-C12 25° | 0.17
- 3: C2-C3-C4-N5 -109°; C4-N5-C6-O7 180°; N5-C6-O7-C8 80°; C6-O7-C8-C9 -175°; C3-C4-O11-C12 9° | 0.48
- 4: C2-C3-C4-N5 -111°; C4-N5-C6-O7 177°; N5-C6-O7-C8 -180°; C6-O7-C8-C9 180°; C3-C4-O11-C12 11° | 0.87

**C#CC/C(=N\COC(C)=O)OC**

- 1: C2-C3-C4-N5 70°; C4-N5-C6-O7 125°; N5-C6-O7-C8 -79°; C6-O7-C8-C9 177°; C3-C4-O11-C12 -180° | 0.00
- 2: C2-C3-C4-N5 73°; C4-N5-C6-O7 178°; N5-C6-O7-C8 80°; C6-O7-C8-C9 -175°; C3-C4-O11-C12 177° | 2.50
- 3: C2-C3-C4-N5 71°; C4-N5-C6-O7 175°; N5-C6-O7-C8 -178°; C6-O7-C8-C9 -179°; C3-C4-O11-C12 179° | 2.83
- 4: C2-C3-C4-N5 80°; C4-N5-C6-O7 76°; N5-C6-O7-C8 172°; C6-O7-C8-C9 -179°; C3-C4-O11-C12 178° | 2.98

**C/C=C/[C@@H]1C[C@@H]1OC(C)=O**

- 1: C2-C3-C4-C5 -150°; C5-C6-O7-C8 -160°; C6-O7-C8-C9 177° | 0.00
- 2: C2-C3-C4-C5 -19°; C5-C6-O7-C8 -150°; C6-O7-C8-C9 177° | 0.42
- 3: C2-C3-C4-C5 -145°; C5-C6-O7-C8 91°; C6-O7-C8-C9 -179° | 0.57
- 4: C2-C3-C4-C5 -145°; C5-C6-O7-C8 93°; C6-O7-C8-C9 -179° | 0.58

**C/C=C/[C@@H]1C[C@H]1OC(C)=O**

- 1: C2-C3-C4-C5 -22°; C5-C6-O7-C8 154°; C6-O7-C8-C9 -180° | 0.00
- 2: C2-C3-C4-C5 107°; C5-C6-O7-C8 163°; C6-O7-C8-C9 -178° | 0.22
- 3: C2-C3-C4-C5 -22°; C5-C6-O7-C8 -93°; C6-O7-C8-C9 178° | 0.51
- 4: C2-C3-C4-C5 96°; C5-C6-O7-C8 -91°; C6-O7-C8-C9 179° | 0.98

**C/C=C\[C@@H]1C[C@@H]1OC(C)=O**

- 1: C2-C3-C4-C5 172°; C5-C6-O7-C8 -154°; C6-O7-C8-C9 175° | 0.00
- 2: C2-C3-C4-C5 -143°; C5-C6-O7-C8 91°; C6-O7-C8-C9 -179° | 0.93
- 3: C2-C3-C4-C5 -54°; C5-C6-O7-C8 -156°; C6-O7-C8-C9 178° | 1.43
- 4: C2-C3-C4-C5 -77°; C5-C6-O7-C8 90°; C6-O7-C8-C9 -178° | 2.14
- 5: C2-C3-C4-C5 145°; C5-C6-O7-C8 91°; C6-O7-C8-C9 -178° | 2.30